Calculated conformers (isolated molecules, atoms numbered as in the SMILES, hydrogens last, from a machine-learned potential, ±0.4 kJ/mol):

O=C(CCO)NCc1ccc(F)cc1:

conformer: shape | relative energy (kJ/mol)
1: O1-C2-C3-C4 -26°; C2-C3-C4-O5 66°; C3-C4-O5-H19 -57°; O1-C2-N6-C7 2°; C2-N6-C7-C8 94°; hydrogen bond O5-H···O1 2.01 Å | 0.00
2: O1-C2-C3-C4 -15°; C2-C3-C4-O5 64°; C3-C4-O5-H19 -61°; O1-C2-N6-C7 1°; C2-N6-C7-C8 94°; hydrogen bond O5-H···O1 2.05 Å | 0.08
3: O1-C2-C3-C4 -19°; C2-C3-C4-O5 65°; C3-C4-O5-H19 -60°; O1-C2-N6-C7 -3°; C2-N6-C7-C8 177°; hydrogen bond O5-H···O1 2.03 Å | 3.60
4: O1-C2-C3-C4 -129°; C2-C3-C4-O5 -73°; C3-C4-O5-H19 175°; O1-C2-N6-C7 6°; C2-N6-C7-C8 90°; hydrogen bond N6-H···O5 2.04 Å | 5.63
5: O1-C2-C3-C4 144°; C2-C3-C4-O5 71°; C3-C4-O5-H19 -179°; O1-C2-N6-C7 5°; C2-N6-C7-C8 86°; hydrogen bond N6-H···O5 2.03 Å | 6.92

N#CCC[C@@H](F)c1ccc(N)cc1:

1: C2-C3-C4-C5 -58°; C3-C4-C5-F6 179°; C4-C5-C7-C8 105°; C9-C10-N11-H21 -26° | 0.00
2: C2-C3-C4-C5 64°; C3-C4-C5-F6 59°; C4-C5-C7-C8 104°; C9-C10-N11-H21 157° | 0.03
3: C2-C3-C4-C5 -180°; C3-C4-C5-F6 -63°; C4-C5-C7-C8 68°; C9-C10-N11-H21 -158° | 2.37
4: C2-C3-C4-C5 179°; C3-C4-C5-F6 57°; C4-C5-C7-C8 108°; C9-C10-N11-H21 -26° | 2.69
5: C2-C3-C4-C5 -179°; C3-C4-C5-F6 177°; C4-C5-C7-C8 113°; C9-C10-N11-H21 157° | 3.88

CS(=O)(=O)[C@@H]1COOO1:

conformer: shape; relative energy (kJ/mol)
1: C1-S2-C5-C6 171°; 0.00
2: C1-S2-C5-C6 71°; 0.04
3: C1-S2-C5-C6 66°; 1.87
4: C1-S2-C5-C6 163°; 4.17

CC(C)c1ccc(N)cc1[Si](C)(C)CS(=O)(=O)Nc1nocc1F:

conformer: shape | relative energy (kJ/mol)
1: C1-C2-C4-C5 32°; C6-C7-N8-H34 28°; C9-C10-Si11-C12 142°; C10-Si11-C14-S15 53°; Si11-C14-S15-O16 40° | 0.00
2: C1-C2-C4-C5 46°; C6-C7-N8-H34 -161°; C9-C10-Si11-C12 -33°; C10-Si11-C14-S15 -51°; Si11-C14-S15-O16 -173° | 5.45
3: C1-C2-C4-C5 66°; C6-C7-N8-H34 -157°; C9-C10-Si11-C12 -118°; C10-Si11-C14-S15 145°; Si11-C14-S15-O16 -70° | 5.95
4: C1-C2-C4-C5 -58°; C6-C7-N8-H34 -28°; C9-C10-Si11-C12 -119°; C10-Si11-C14-S15 166°; Si11-C14-S15-O16 36° | 8.20
5: C1-C2-C4-C5 57°; C6-C7-N8-H34 -155°; C9-C10-Si11-C12 0°; C10-Si11-C14-S15 49°; Si11-C14-S15-O16 -69° | 9.91

C#C[C@@H]1C[C@@H](O[C@@H](C)O)C[C@@H](Cl)[C@H](Br)O1:

1: C4-C5-O6-C7 -138°; C5-O6-C7-C8 179°; O6-C7-O9-H25 -61° | 0.00
2: C4-C5-O6-C7 -153°; C5-O6-C7-C8 89°; O6-C7-O9-H25 64° | 9.28
3: C4-C5-O6-C7 -89°; C5-O6-C7-C8 168°; O6-C7-O9-H25 -66° | 13.84

C#C[C@@H]1C[C@@H](O[C@@H](C)O)C[C@H](Cl)[C@@H](Br)O1:

1: C4-C5-O6-C7 -137°; C5-O6-C7-C8 173°; O6-C7-O9-H25 -71° | 0.00
2: C4-C5-O6-C7 -143°; C5-O6-C7-C8 169°; O6-C7-O9-H25 -71° | 0.18
3: C4-C5-O6-C7 -86°; C5-O6-C7-C8 168°; O6-C7-O9-H25 -66° | 6.49
4: C4-C5-O6-C7 -139°; C5-O6-C7-C8 176°; O6-C7-O9-H25 79° | 12.03
5: C4-C5-O6-C7 -155°; C5-O6-C7-C8 154°; O6-C7-O9-H25 -68° | 15.09